Distorted molecules, computed positions (Å) and forces (meV/Å, ±9). Atoms in the order of the SMILES, hydrogens last

CC(=O)C[C@@H]1CC[C@@H]1C#N

Energy above the relaxed shape: 280 meV

atom	x (Å)	y (Å)	z (Å)	Fx (meV/Å)	Fy (meV/Å)	Fz (meV/Å)
C1	2.621	-1.709	-0.106	1080	161	-975
C2	1.852	-0.426	0.002	768	909	-418
O3	2.256	0.635	-0.470	-466	-1103	423
C4	0.563	-0.511	0.759	-538	119	-215
C5	-0.285	0.712	0.581	-1986	-744	-1172
C6	-1.824	0.697	1.029	1908	-1240	-2281
C7	-2.147	1.441	-0.268	-775	-50	-759
C8	-0.795	1.011	-0.902	-525	-1173	1280
C9	-0.887	-0.210	-1.700	-661	-701	-92
N10	-1.070	-1.216	-2.259	342	706	337
H11	3.653	-1.507	-0.498	-1043	-196	235
H12	2.096	-2.418	-0.768	190	319	245
H13	2.715	-2.163	0.865	-71	-264	425
H14	0.041	-1.431	0.477	-61	154	-138
H15	0.771	-0.630	1.802	413	-152	800
H16	0.176	1.597	0.920	685	895	472
H17	-2.033	1.134	1.939	-591	942	1846
H18	-2.196	-0.325	0.977	-55	13	153
H19	-2.182	2.518	-0.140	129	101	42
H20	-3.054	1.141	-0.825	455	105	357
H21	-0.262	1.709	-1.470	803	1197	-564

CP(C)[C@@H](Cl)CBr

Energy above the relaxed shape: 169 meV

atom	x (Å)	y (Å)	z (Å)	Fx (meV/Å)	Fy (meV/Å)	Fz (meV/Å)
C1	-1.541	-1.484	-0.230	-290	-1417	966
P2	0.181	-1.002	-0.283	992	362	1049
C3	0.485	-0.772	1.558	-333	463	-470
C4	0.014	0.776	-0.808	-46	-147	-28
Cl5	-1.172	1.717	0.149	28	101	30
C6	1.362	1.469	-0.829	-1356	1245	1814
Br7	1.258	3.165	-1.759	100	105	-143
H8	-2.164	-0.834	0.375	-75	37	60
H9	-1.903	-1.542	-1.222	-547	150	-1100
H10	-1.606	-2.542	0.142	117	983	-88
H11	0.493	-1.741	2.047	-125	-99	15
H12	1.442	-0.301	1.751	303	-36	-164
H13	-0.270	-0.106	2.008	81	-453	-198
H14	-0.400	0.745	-1.814	21	33	-87
H15	1.691	1.729	0.201	-167	-337	-786
H16	2.064	0.887	-1.325	1294	-991	-871

FC(F)(F)OC/N=C/c1cccs1

Energy above the relaxed shape: 2148 meV

atom	x (Å)	y (Å)	z (Å)	Fx (meV/Å)	Fy (meV/Å)	Fz (meV/Å)
F1	0.333	-3.277	-3.006	-583	-1026	-283
C2	0.770	-2.687	-1.942	2050	1128	2655
F3	1.884	-3.273	-1.434	-937	-535	-829
F4	1.192	-1.488	-2.325	-157	855	-446
O5	-0.068	-2.583	-0.871	849	-1210	-770
C6	-1.179	-1.776	-1.073	-2033	87	-3548
N7	-1.164	-0.498	-0.532	1231	451	2352
C8	-0.163	-0.224	0.238	-5919	6283	-1058
C9	-0.136	1.195	0.861	-6363	-5438	-5210
C10	0.809	1.582	1.565	6752	4537	5620
C11	0.619	2.912	2.087	-3612	3177	-527
C12	-0.696	3.521	1.639	4661	-5774	313
S13	-1.506	2.257	0.729	588	725	97
H14	-2.069	-2.311	-0.756	51	-85	371
H15	-1.361	-1.593	-2.194	373	-548	1274
H16	0.678	-0.703	0.286	4631	-3301	647
H17	1.752	1.084	1.822	-631	-172	-385
H18	1.219	3.555	2.768	-67	-1035	-727
H19	-1.100	4.435	1.862	-882	1881	456

C=C(CO/C=C\CN)c1cccs1

Energy above the relaxed shape: 2128 meV

atom	x (Å)	y (Å)	z (Å)	Fx (meV/Å)	Fy (meV/Å)	Fz (meV/Å)
C1	-2.687	-1.042	-0.586	-5281	-6352	175
C2	-1.551	-0.604	-0.902	5030	1450	-3073
C3	-0.585	-1.387	-1.846	860	3198	3515
O4	0.686	-1.494	-1.143	-96	691	-1846
C5	0.657	-2.127	0.042	2032	1741	2306
C6	1.395	-1.670	1.121	-1574	-2649	-451
C7	2.176	-0.393	1.079	1329	-1721	4466
N8	1.633	0.463	2.180	-1972	-903	-1074
C9	-1.105	0.715	-0.545	780	1956	617
C10	-0.060	1.520	-0.963	1758	-3378	-3415
C11	0.063	2.758	-0.357	2038	1847	-1343
C12	-0.895	3.000	0.513	-1863	-3905	-260
S13	-1.941	1.598	0.646	-390	1001	862
H14	-2.994	-2.205	-0.890	860	3170	663
H15	-3.457	-0.589	-0.015	-250	662	433
H16	-0.455	-0.881	-2.779	445	283	-362
H17	-0.987	-2.295	-1.961	-1414	-3625	-736
H18	0.111	-3.013	0.084	-983	-1406	135
H19	1.333	-2.395	2.081	411	2160	-2270
H20	2.195	0.063	0.177	-388	1215	-3018
H21	3.281	-0.621	1.320	-1548	323	-99
H22	0.654	0.765	1.895	1669	-497	484
H23	2.167	1.285	2.252	752	1268	92
H24	0.633	1.096	-1.818	-1258	1169	1955
H25	0.789	3.558	-0.600	-307	-936	-5
H26	-1.105	3.773	1.095	-639	3243	2247